**Conformers (computed, gas phase, atoms numbered as in the SMILES, hydrogens last, ±0.4 kJ/mol)**

**C=C(/C=C\C#CC)N(C)C**

conformer	shape	ΔE (kJ/mol)
1	C1-C2-C3-C4 -41°; C1-C2-N8-C9 0°	0.0
2	C1-C2-C3-C4 151°; C1-C2-N8-C9 127°	1.0
3	C1-C2-C3-C4 152°; C1-C2-N8-C9 -6°	1.0
4	C1-C2-C3-C4 151°; C1-C2-N8-C9 128°	1.1
5	C1-C2-C3-C4 152°; C1-C2-N8-C9 127°	1.1

**C=C(/C=C\C#CC)P(C)C**

conformer	shape	ΔE (kJ/mol)
1	C1-C2-C3-C4 -41°; C1-C2-P8-C9 116°	0.0
2	C1-C2-C3-C4 -45°; C1-C2-P8-C9 116°	0.3
3	C1-C2-C3-C4 41°; C1-C2-P8-C9 123°	1.3
4	C1-C2-C3-C4 -45°; C1-C2-P8-C9 -126°	1.3
5	C1-C2-C3-C4 -42°; C1-C2-P8-C9 -123°	1.4

**C=C(/C=C\C#CC)[S@](C)=O**

conformer	shape	ΔE (kJ/mol)
1	C1-C2-C3-C4 169°; C1-C2-S8-C9 111°	0.0
2	C1-C2-C3-C4 -29°; C1-C2-S8-C9 112°	3.5
3	C1-C2-C3-C4 28°; C1-C2-S8-C9 -109°	6.8
4	C1-C2-C3-C4 27°; C1-C2-S8-C9 -111°	7.0

**C=C(/C=C\C#CC)c1ccc([N+](=O)[O-])cc1**

conformer	shape	ΔE (kJ/mol)
1	C1-C2-C3-C4 -162°; C1-C2-C8-C9 -124°; C10-C11-N12-O13 0°	0.0
2	C1-C2-C3-C4 -179°; C1-C2-C8-C9 89°; C10-C11-N12-O13 0°	0.7
3	C1-C2-C3-C4 -35°; C1-C2-C8-C9 146°; C10-C11-N12-O13 0°	4.6
4	C1-C2-C3-C4 37°; C1-C2-C8-C9 -146°; C10-C11-N12-O13 -179°	4.7
5	C1-C2-C3-C4 -38°; C1-C2-C8-C9 -33°; C10-C11-N12-O13 -179°	4.7

**C=C(/C=C/C#N)C(=O)O**

conformer	shape	ΔE (kJ/mol)
1	C1-C2-C3-C4 180°; C1-C2-C7-O8 -180°; C2-C7-O9-H14 -180°	0.0
2	C1-C2-C3-C4 -29°; C1-C2-C7-O8 -174°; C2-C7-O9-H14 -179°	6.6
3	C1-C2-C3-C4 177°; C1-C2-C7-O8 -9°; C2-C7-O9-H14 -179°	6.9
4	C1-C2-C3-C4 34°; C1-C2-C7-O8 -4°; C2-C7-O9-H14 -180°	8.6
5	C1-C2-C3-C4 176°; C1-C2-C7-O8 -142°; C2-C7-O9-H14 8°	24.1

**C=C(/C=C/C#N)CN**

conformer	shape	ΔE (kJ/mol)
1	C1-C2-C3-C4 -177°; C1-C2-C7-N8 118°; C2-C7-N8-H15 -61°	0.0
2	C1-C2-C3-C4 177°; C1-C2-C7-N8 5°; C2-C7-N8-H15 -172°	1.1
3	C1-C2-C3-C4 -180°; C1-C2-C7-N8 0°; C2-C7-N8-H15 60°	1.3
4	C1-C2-C3-C4 -175°; C1-C2-C7-N8 -106°; C2-C7-N8-H15 60°	3.1
5	C1-C2-C3-C4 -175°; C1-C2-C7-N8 -104°; C2-C7-N8-H15 -177°	7.7